# Calculated reaction thermochemistry (isolated molecules, 298.15 K, ±3 kJ/mol)

reaction	ΔH (kJ/mol)	Gibbs energy of reaction (kJ/mol)
NC(=O)C1CCC(C(=O)O)CC1 + methanol, CO → COC(=O)C1CCC(C(N)=O)CC1 + water, O	-21	-16
NC(=O)C1CCC(C(=O)O)CC1 + methane, C → CC1CCC(C(=O)O)CC1 + formamide, NC=O	32	25
FC=CC1CC1 + water, O → OC(F)CC1CC1	-79	-30
FC=CC1CC1 + water, O → OC(CF)C1CC1	-44	4